Acidities of CC1COCC(C(C)(C)O)C1, calculated (isolated molecules, 298.15 K, from a machine-learned potential, ±2 kJ/mol)

{"ion_formed": "CC1COCC(C(C)(C)[O-])C1", "atom": "O", "deprotonation_enthalpy_kj_per_mol": 1542.0}